Enthalpies of isomers of C16H15F, computed (isolated molecules, 298.15 K, from a machine-learned potential, ±0.3 kcal/mol)

isomer                                 relative enthalpy (kcal/mol)
Cc1ccc([C@@H]2C[C@H]2c2ccc(F)cc2)cc1   0.0
Cc1ccc([C@@H]2C[C@@H]2c2ccc(F)cc2)cc1  0.9